**Bond dissociation enthalpies of COc1cocc1Br, computed (isolated molecules, 298.15 K, from a machine-learned potential, ±0.5 kcal/mol)**

bond	radicals formed	bond dissociation enthalpy (kcal/mol)
C-O	[CH3] + [O]c1cocc1Br	60.5
C-O	C[O] + Brc1[c]coc1	105.9
C-Br	COc1[c]coc1 + [Br]	86.9
C-H	[CH2]Oc1cocc1Br + [H]	100.0
C-H	COc1[c]occ1Br + [H]	120.7
C-H	COc1co[c]c1Br + [H]	121.0